## Computed acidities of NC(N)C(=O)NCC(F)(F)F (gas phase, 298.15 K, ±0.02 eV)

ion formed	atom	deprotonation enthalpy (eV)
NC(N)C(=O)[N-]CC(F)(F)F	N	14.958
N[C-](N)C(=O)NCC(F)(F)F	C	16.044
[NH-]C(N)C(=O)NCC(F)(F)F	N	16.066